Distorted molecules, calculated positions (Å) and forces (eV/Å, ±0.009). Atoms in the order of the SMILES, hydrogens last

## C=CC/C(=N\O)[Si](C)(C)C

Energy above the relaxed shape: 0.531 eV

Positions:
C1 -2.931 1.487 -0.401
C2 -1.876 1.740 0.372
C3 -1.158 0.696 1.178
C4 0.284 0.565 0.740
N5 1.194 1.406 1.073
O6 0.682 2.443 1.892
Si7 0.864 -0.857 -0.350
C8 2.666 -0.644 -0.753
C9 -0.182 -0.856 -1.897
C10 0.578 -2.443 0.596
H11 -3.344 0.489 -0.480
H12 -3.411 2.269 -0.970
H13 -1.475 2.744 0.434
H14 -1.177 0.969 2.235
H15 -1.666 -0.263 1.064
H16 1.471 2.959 2.071
H17 2.876 0.494 -1.360
H18 3.009 -1.450 -1.403
H19 3.271 -0.654 0.153
H20 0.006 0.037 -2.495
H21 -1.246 -0.873 -1.657
H22 0.039 -1.730 -2.511
H23 1.155 -2.459 1.520
H24 0.881 -3.303 -0.004
H25 -0.474 -2.576 0.853

Forces:
C1 0.001 -0.035 0.007
C2 0.016 0.010 -0.004
C3 -0.029 -0.007 -0.012
C4 0.043 0.018 0.026
N5 -0.040 -0.010 0.014
O6 0.005 -0.011 -0.009
Si7 -0.045 0.152 -0.106
C8 0.510 3.004 -1.590
C9 -0.001 0.028 0.019
C10 0.057 -0.017 -0.018
H11 0.002 0.012 0.001
H12 -0.010 0.015 -0.008
H13 -0.001 -0.001 0.003
H14 0.004 0.005 0.002
H15 0.003 0.004 0.004
H16 0.002 0.001 -0.001
H17 -0.627 -3.468 1.846
H18 0.055 0.139 -0.113
H19 0.061 0.182 -0.077
H20 -0.001 -0.011 0.015
H21 0.003 -0.011 0.000
H22 0.007 -0.015 -0.017
H23 0.000 -0.004 0.005
H24 -0.007 0.005 0.011
H25 -0.010 0.016 -0.002

## F[C@H]1C=C[C@@H](c2ccco2)C=C1

Energy above the relaxed shape: 0.233 eV

Positions:
F1 1.918 -2.244 -2.110
C2 0.735 -1.511 -2.301
C3 -0.283 -1.993 -1.326
C4 -0.930 -1.185 -0.489
C5 -0.771 0.338 -0.440
C6 -0.431 0.729 0.990
C7 -1.077 1.560 1.846
C8 -0.317 1.562 3.061
C9 0.730 0.730 2.843
O10 0.678 0.212 1.587
C11 0.404 0.751 -1.333
C12 1.049 -0.060 -2.169
H13 0.424 -1.742 -3.323
H14 -0.482 -3.057 -1.327
H15 -1.663 -1.590 0.198
H16 -1.622 0.811 -0.702
H17 -1.983 2.103 1.638
H18 -0.523 2.105 3.966
H19 1.559 0.412 3.446
H20 0.672 1.799 -1.280
H21 1.843 0.317 -2.800

Forces:
F1 -0.016 0.014 -0.001
C2 -0.034 0.021 -0.068
C3 0.047 0.136 0.023
C4 -0.545 0.637 -0.102
C5 4.779 -2.707 1.355
C6 -0.613 0.231 -0.419
C7 0.036 0.023 0.107
C8 0.013 -0.005 0.018
C9 -0.057 0.052 0.035
O10 -0.097 -0.079 -0.348
C11 -0.771 0.270 0.028
C12 -0.105 -0.076 0.128
H13 -0.005 -0.005 -0.013
H14 0.056 -0.002 0.074
H15 0.014 -0.071 0.002
H16 -2.846 1.586 -0.862
H17 0.021 -0.013 -0.002
H18 0.010 -0.003 0.006
H19 0.002 -0.003 -0.009
H20 0.061 -0.005 -0.029
H21 0.053 -0.001 0.077